**Computed enthalpies of isomers (gas phase, 298.15 K)**

C10H9F3OS2 (±0.3 kcal/mol):

isomer: ΔH relative to the lowest isomer listed (kcal/mol)
C=C[C@@H](S/C=C\OC(F)(F)F)c1cccs1: 0.0
C=C[C@@H](S/C=C/OC(F)(F)F)c1cccs1: 0.2

C13H14O (±0.2 kcal/mol):

CC#C/C=C/OCCc1ccccc1: 0.0
CC#C/C=C\OCCc1ccccc1: 0.7

C11H13NO2 (±0.2 kcal/mol):

Cc1ccc([C@@H]2CC[C@H]2[N+](=O)[O-])cc1: 0.0
Cc1ccc([C@@H]2CC[C@@H]2[N+](=O)[O-])cc1: 1.4

C12H22O (±0.6 kcal/mol):

CC[C@@H]1CCC(=O)[C@H](C(C)(C)C)C1: 0.0
OCC[C@@H]1CC[C@H]2CCC[C@H]2CC1: 10.1
C[C@@H](C1CCCCC1)[C@H]1CCCO1: 10.2
CC(C)(C)[C@@]12CCCC[C@@H]1OCC2: 11.6
CCO[C@@H]1CC[C@H]2CCCCC[C@H]21: 13.6
CC(C)(C)[C@@H]1CCC=C[C@H]1CCO: 20.0
CC(C)[C@@H]1C[C@@H]2CCC[C@@]21CCO: 23.1
C1CCC[C@@H]2CCOCC[C@H]2CC1: 24.6
CC(C)(C)[C@H]1CC[C@H]([C@@H]2CO2)CC1: 27.3
CC(C)(C)C[C@@H](CC=O)C1CCC1: 29.8
C=C[C@@H](CCO)C[C@@H](C=C)C(C)C: 39.1
C=C[C@@H](CC)OC/C=C/C(C)(C)C: 40.9